Reaction thermochemistry (computed, isolated molecules, 298.15 K, ±0.03 eV)

reaction: type | ΔH (eV) | Gibbs energy of reaction (eV)
CC(=O)CC#CC[N+](=O)[O-] + hydroxylamine, NO → CC(CC#CC[N+](=O)[O-])=NO + water, O: oxime formation | -0.436 | -0.381
C[Si](C)(C)OC=CC1CO1 + methane, C → C=CO[Si](C)(C)C + methyloxirane, CC1CO1: exchange of groups with methane | 0.198 | 0.106
CC(Cl)CCCl + methane, C → ethane, CC + ClCCCCl: exchange of groups with methane | 0.261 | 0.234
C=CC(C)CCNC(C)=O + water, O → C=CC(C)CCN + acetic acid, CC(=O)O: hydrolysis of the C(=O)-N bond | 0.288 | 0.228
Cc1ccc2ccc(CN)nc2c1 + chlorine, ClCl → Cc1ccc2ccc(CN)nc2c1Cl + hydrogen chloride, Cl: chlorination of the aromatic ring | -1.226 | -1.189
CNCSC + hydrogen peroxide, OO → CNCS(C)=O + water, O: oxidation of the sulfur atom with hydrogen peroxide | -2.276 | -2.211
O=C(C=CCF)CS + water, O → OC(O)(C=CCF)CS: hydration of the carbonyl group | -0.288 | 0.239
NCc1csc(-c2ccccc2)n1 + chlorine, ClCl → NCc1csc(-c2cccc(Cl)c2)n1 + hydrogen chloride, Cl: chlorination of the aromatic ring | -1.263 | -1.236
CC(=O)NCC(=O)CC(N)=O + methanol, CO → COC(O)(CNC(C)=O)CC(N)=O: addition of methanol to the carbonyl group | -0.645 | -0.025
CC1CC(Br)CCC1=O → CC1C=CCCC1=O + hydrogen bromide, Br: loss of hydrogen bromide | 0.792 | 0.302
O=C(O)N(CO)c1ccc(F)cc1 + chlorine, ClCl → O=C(O)N(CO)c1ccc(F)cc1Cl + hydrogen chloride, Cl: chlorination of the aromatic ring | -1.186 | -1.166